## Computed reaction thermochemistry (isolated molecules, 298.15 K, machine-learned potential, ±2 kJ/mol)

reaction: type | reaction enthalpy (kJ/mol) | ΔG (kJ/mol) | log10 K
- CC + CSC=C=O ⇌ CSC(C)=C=O + C: reverse of the exchange of groups with methane | -16.7 | -14.7 | 2.6
- CSC(=C=O)CCl + Cl ⇌ CSC(C)=C=O + ClCl: reverse of the chlorination of a saturated carbon | 117.8 | 115.4 | -20.2
- CS(=O)CC=C=O + O ⇌ CSCC=C=O + OO: reverse of the oxidation of the sulfur atom with hydrogen peroxide | 219.7 | 212.9 | -37.3
- C=C=O + CCSC ⇌ CSCC=C=O + C: reverse of the exchange of groups with methane | -7.1 | -2.1 | 0.4
- CC[Si](C)(C)C + O=C=CBr ⇌ C[Si](C)(C)CC(Br)=C=O + C: reverse of the exchange of groups with methane | -26.8 | -16.0 | 2.8
- CC(Br)=C=O + C[Si](C)(C)C ⇌ C[Si](C)(C)CC(Br)=C=O + C: reverse of the exchange of groups with methane | -4.3 | 0.6 | -0.1